**Conformers of CP(C)[C@@H]1[C@H](O)CCCC[C@@]1(F)[C@H](Br)Oc1ccccc1 (calculated, isolated molecules, atoms numbered as in the SMILES, hydrogens last, ±0.4 kJ/mol)**

conformer: shape, ΔE (kJ/mol)
1: C1-P2-C4-C5 -67°; C4-C5-O6-H30 177°; C10-C11-C13-Br14 73°; C11-C13-O15-C16 -151°; C13-O15-C16-C17 -123°, 0.0
2: C1-P2-C4-C5 -67°; C4-C5-O6-H30 38°; C10-C11-C13-Br14 79°; C11-C13-O15-C16 -157°; C13-O15-C16-C17 -6°, 2.7
3: C1-P2-C4-C5 -56°; C4-C5-O6-H30 53°; C10-C11-C13-Br14 -48°; C11-C13-O15-C16 -155°; C13-O15-C16-C17 -7°, 2.8
4: C1-P2-C4-C5 -162°; C4-C5-O6-H30 63°; C10-C11-C13-Br14 -67°; C11-C13-O15-C16 -166°; C13-O15-C16-C17 45°, 7.6
5: C1-P2-C4-C5 -69°; C4-C5-O6-H30 -62°; C10-C11-C13-Br14 -53°; C11-C13-O15-C16 -165°; C13-O15-C16-C17 -173°, 9.9